# Calculated geometry and vibrations (isolated molecules, Å, at the energy minimum)

## O[C@@H](CCl)[C@@H](O)Cc1cccs1, C8H11ClO2S

Harmonic vibrations (cm^-1): 24, 42, 55, 102, 116, 153, 233, 266, 277, 320, 346, 393, 407, 448, 502, 529, 579, 626, 659, 707, 721, 764, 769, 835, 849, 870, 901, 916, 968, 1039, 1058, 1086, 1092, 1096, 1122, 1177, 1197, 1217, 1231, 1276, 1285, 1299, 1352, 1366, 1397, 1404, 1422, 1447, 1482, 1484, 1487, 1581, 3040, 3057, 3063, 3101, 3111, 3174, 3207, 3226, 3258, 3792, 3802
Zero-point energy: 114.1 kcal/mol
Entropy at 298.15 K (vibrations below 60 cm^-1 counted as 60): 468.9 J/(mol K)
Rotational constants (GHz): 1.118, 0.382, 0.336

23
C8H11ClO2S
C 1.284 -2.986 -0.706
C -1.482 1.367 1.929
H 2.340 -1.103 -0.189
C 1.493 -1.580 -0.661
O 0.843 1.622 1.297
H -1.688 2.424 1.799
H -0.199 -0.163 1.161
H 1.325 1.074 -1.150
C 0.363 0.616 -1.382
S -0.693 -1.929 -1.921
O -0.831 2.587 -0.641
H -2.380 0.782 1.751
C -0.690 1.196 -0.431
H 0.086 0.919 -2.391
C 0.504 -0.868 -1.282
H 1.956 -3.713 -0.278
C -0.354 0.912 1.029
H -0.047 2.998 -0.262
Cl -1.030 1.122 3.644
C 0.133 -3.320 -1.358
H 0.993 1.592 2.247
H -1.661 0.752 -0.658
H -0.266 -4.301 -1.547

## O[C@H](CCl)[C@@H](O)Cc1cccs1, C8H11ClO2S

Harmonic vibrations (cm^-1): 38, 41, 62, 85, 114, 143, 242, 249, 272, 308, 371, 383, 415, 449, 483, 525, 548, 581, 638, 703, 715, 762, 767, 843, 869, 878, 893, 918, 1011, 1038, 1061, 1069, 1097, 1114, 1153, 1164, 1198, 1224, 1250, 1278, 1290, 1304, 1314, 1379, 1389, 1396, 1399, 1471, 1479, 1484, 1488, 1576, 2998, 3019, 3054, 3100, 3119, 3182, 3204, 3224, 3257, 3787, 3803
Zero-point energy: 113.9 kcal/mol
Entropy at 298.15 K (vibrations below 60 cm^-1 counted as 60): 471.4 J/(mol K)
Rotational constants (GHz): 2.234, 0.271, 0.259

23
C8H11ClO2S
H -1.695 -4.341 0.812
Cl 3.022 3.757 -0.436
H 3.105 1.403 -0.507
C -1.331 -1.042 0.347
C -1.105 -2.214 1.021
H 1.369 1.953 1.137
H -3.027 -3.636 -1.339
H -1.484 1.097 0.445
C 1.095 1.924 0.077
O 1.488 -0.394 0.004
S -2.329 -1.320 -1.028
C -0.756 0.309 0.628
H -0.461 0.356 1.678
C -1.748 -3.336 0.425
H 2.109 2.092 -1.817
H 0.183 0.565 -1.289
C -2.447 -2.996 -0.696
H -0.510 -2.261 1.921
O 0.106 2.889 -0.216
C 2.342 2.131 -0.757
H 1.073 -1.262 -0.036
H 0.519 3.755 -0.143
C 0.479 0.570 -0.233